# Calculated geometry and vibrations of CC[C@@H](Cl)CC[S@](C)=O, C6H13ClOS (isolated molecules, Å, at the energy minimum)

Harmonic vibrations (cm^-1): 40, 54, 89, 112, 135, 195, 208, 212, 239, 272, 347, 371, 374, 434, 498, 634, 703, 725, 772, 816, 925, 947, 956, 979, 1035, 1063, 1087, 1111, 1124, 1139, 1170, 1234, 1268, 1302, 1317, 1334, 1351, 1385, 1407, 1422, 1450, 1458, 1475, 1481, 1492, 1506, 1515, 3032, 3036, 3042, 3043, 3044, 3068, 3080, 3093, 3116, 3119, 3135, 3148, 3160
Zero-point energy: 116.2 kcal/mol
Entropy at 298.15 K (vibrations below 60 cm^-1 counted as 60): 451.7 J/(mol K)
Rotational constants (GHz): 2.434, 0.475, 0.415

22
CC[C@@H](Cl)CC[S@](C)=O C6H13ClOS
C -0.6003 -3.1952 1.8184
C -0.5261 -2.3956 0.5280
C 0.0188 -0.9905 0.7037
Cl 1.7217 -1.0667 1.2990
C -0.0305 -0.1874 -0.5821
C 0.4550 1.2418 -0.4201
S 0.1492 2.1497 -1.9481
C 0.6884 3.7459 -1.3316
O -1.3243 2.2236 -2.1054
H -1.0437 -4.1728 1.6388
H 0.3899 -3.3436 2.2433
H -1.2125 -2.6802 2.5591
H -1.5258 -2.2919 0.0982
H 0.0867 -2.9156 -0.2107
H -0.5248 -0.4715 1.4934
H 0.5571 -0.7002 -1.3464
H -1.0691 -0.1668 -0.9213
H 1.5245 1.2849 -0.2126
H -0.0936 1.7595 0.3702
H 0.5203 4.4656 -2.1282
H 0.0911 4.0061 -0.4597
H 1.7480 3.7009 -1.0857